**Electron affinities of radicals (calculated, isolated molecules, 298.15 K, machine-learned potential, ±0.02 eV)**

radical: anion, electron affinity (eV)
- Nc1cc(F)nc([S])c1: Nc1cc(F)nc([S-])c1, 2.727
- [NH]c1cc(F)nc(S)c1: [NH-]c1cc(F)nc(S)c1, 2.755
- [S]c1ccncc1: [S-]c1ccncc1, 2.856